Computed positions (Å) and forces (eV/Å, ±0.009), one bond to hydrogen stretched or pressed. Atoms in the order of the SMILES, hydrogens last

molecule	bond	relaxed length (Å)	length (Å)	force on H, away from its neighbour (eV/Å)	energy above the relaxed shape (eV)
C=C(/C=C\c1cccs1)[C@H]1CO1	C4–H16	1.084	0.953	6.602	0.378

C=C(/C=C\c1cccs1)[C@H]1CO1:

Positions:
C1 2.961 -0.747 -0.439
C2 1.750 -0.181 -0.540
C3 0.988 -0.300 -1.786
C4 -0.325 -0.097 -1.999
C5 -1.346 0.116 -0.974
C6 -1.590 -0.636 0.146
C7 -2.692 -0.163 0.907
C8 -3.276 0.938 0.347
S9 -2.494 1.397 -1.104
C10 1.230 0.670 0.568
C11 0.962 0.137 1.905
O12 2.133 0.912 1.650
H13 3.558 -0.617 0.452
H14 3.361 -1.340 -1.250
H15 1.585 -0.563 -2.652
H16 -0.634 -0.135 -2.900
H17 -1.001 -1.506 0.396
H18 -3.040 -0.622 1.819
H19 -4.121 1.499 0.708
H20 0.667 1.544 0.261
H21 1.146 -0.916 2.082
H22 0.218 0.614 2.530

Forces:
C1 0.041 -0.017 0.001
C2 -0.013 0.022 -0.007
C3 0.004 0.001 0.120
C4 2.120 0.263 6.012
C5 0.003 -0.013 0.125
C6 -0.017 0.032 0.001
C7 0.021 -0.005 -0.022
C8 0.007 -0.001 -0.010
S9 0.012 -0.011 0.016
C10 0.010 -0.022 0.026
C11 0.023 -0.006 -0.032
O12 -0.012 0.000 -0.009
H13 -0.004 -0.003 0.000
H14 -0.003 0.007 0.009
H15 -0.013 0.003 -0.007
H16 -2.137 -0.267 -6.241
H17 -0.005 0.004 0.000
H18 -0.011 -0.004 0.014
H19 -0.015 0.003 0.001
H20 -0.003 0.005 -0.003
H21 -0.002 0.011 0.002
H22 -0.009 0.000 0.009